Computed positions (Å), a relaxed molecule. Atoms in the order of the SMILES, hydrogens last

29
C13H13ClN2
C -3.05 0.41 1.31
C -1.72 0.48 1.30
C -0.88 -0.09 0.19
N -0.18 1.01 -0.47
C 0.60 0.71 -1.57
C 0.98 1.55 -2.54
C 0.58 3.01 -2.59
C -0.88 3.19 -2.51
N -2.02 3.30 -2.40
C 0.11 -1.09 0.76
C -0.20 -2.45 0.74
C 0.66 -3.39 1.30
C 1.84 -2.95 1.88
Cl 2.93 -4.11 2.58
C 2.17 -1.60 1.91
C 1.30 -0.68 1.35
H -3.60 -0.07 0.51
H -3.62 0.83 2.13
H -1.18 0.97 2.10
H -1.54 -0.62 -0.50
H -0.79 1.81 -0.60
H 0.96 -0.31 -1.59
H 1.63 1.19 -3.32
H 1.02 3.57 -1.77
H 0.92 3.47 -3.51
H -1.12 -2.78 0.28
H 0.42 -4.44 1.29
H 3.10 -1.29 2.37
H 1.55 0.37 1.35

Bonds of each atom but hydrogen, with their lengths:
C1: C2 1.33, H17 1.08, H18 1.08
C2: C1 1.33, C3 1.50, H19 1.08
C3: C2 1.50, N4 1.46, C10 1.52, H20 1.09
N4: C3 1.46, C5 1.38, H21 1.01
C5: N4 1.38, C6 1.34, H22 1.08
C6: C5 1.34, C7 1.51, H23 1.08
C7: C6 1.51, C8 1.47, H24 1.09, H25 1.08
C8: C7 1.47, N9 1.15
N9: C8 1.15
C10: C3 1.52, C11 1.40, C16 1.39
C11: C10 1.40, C12 1.39, H26 1.08
C12: C11 1.39, C13 1.39, H27 1.08
C13: C12 1.39, Cl14 1.74, C15 1.39
Cl14: C13 1.74
C15: C13 1.39, C16 1.38, H28 1.08
C16: C10 1.39, C15 1.38, H29 1.08

Double bonds: C1=C2, C5=C6
Triple bond: C8#N9
Aromatic bonds: C10:C11, C10:C16, C11:C12, C12:C13, C13:C15, C15:C16

C3 [C@@H]: H20, N4, C10 clockwise seen from C2
C5=C6 Z: N4 and C7 on the same side

SMILES: C=C[C@@H](N/C=C\CC#N)c1ccc(Cl)cc1